**Isomers of C3H9N3O3S (calculated, gas phase, 298.15 K, from a machine-learned potential, ±1.9 kJ/mol)**

isomer,relative enthalpy (kJ/mol)
NCS(=O)(=O)NCC(N)=O,27
NCNS(=O)(=O)CC(N)=O,19
CS(=O)(=O)NC(=O)NCN,0